Bonds broken and formed, computed (isolated molecules, 298.15 K, bond dissociation enthalpies in kcal/mol, ±0.5 kcal/mol)

CP(C)(=O)CC(O)CC(=O)O + ClCl (chlorine) → O=C(O)CC(O)Cl + CP(C)(=O)CCl: ΔH -18.4 kcal/mol
  broken: C-C in CP(C)(=O)CC(O)CC(=O)O 89.7, Cl-Cl in ClCl (chlorine) 57.8
  formed: C-Cl in O=C(O)CC(O)Cl 83.0, C-Cl in CP(C)(=O)CCl 82.9

CS(=O)(=O)CC(O)CBr + C (methane) → CS(C)(=O)=O (dimethyl sulfone) + CC(O)CBr: ΔH 3.0 kcal/mol
  broken: S-C in CS(=O)(=O)CC(O)CBr 73.3, C-H in C (methane) 104.7
  formed: S-C in CS(C)(=O)=O (dimethyl sulfone) 72.3, C-H in CC(O)CBr 102.7

CS(=O)(=O)CC(O)CC1CC1 + Br (hydrogen bromide) → CS(=O)(=O)CC(O)Br + CC1CC1 (methylcyclopropane): ΔH 5.2 kcal/mol
  broken: C-C in CS(=O)(=O)CC(O)CC1CC1 81.6, Br-H in Br (hydrogen bromide) 87.2
  formed: C-Br in CS(=O)(=O)CC(O)Br 65.1, C-H in CC1CC1 (methylcyclopropane) 98.5